Computed bonds broken and formed (isolated molecules, 298.15 K, bond dissociation enthalpies in kJ/mol, ±1.8 kJ/mol)

CC(C)(O)CCN + water, O → CC(O)(CO)CCN + hydrogen, [H][H]: ΔH 78 kJ/mol
  broken: C-H in CC(C)(O)CCN 431, O-H in water, O 496
  formed: C-O in CC(O)(CO)CCN 414, H-H in hydrogen, [H][H] 435

chlorocyclopropane, ClC1CC1 + hydrogen fluoride, F → FC1CC1Cl + hydrogen, [H][H]: ΔH 95 kJ/mol
  broken: C-H in chlorocyclopropane, ClC1CC1 453, F-H in hydrogen fluoride, F 570
  formed: C-F in FC1CC1Cl 493, H-H in hydrogen, [H][H] 435